Geometry and vibrations (calculated, gas phase, Å, at the energy minimum)

NC(=O)CC1CCC1, C6H11NO

Vibrational wavenumbers, cm⁻¹: 19, 69, 124, 181, 194, 326, 356, 436, 510, 594, 631, 672, 775, 801, 871, 893, 915, 938, 970, 990, 1062, 1085, 1131, 1157, 1202, 1223, 1255, 1259, 1268, 1272, 1289, 1309, 1375, 1429, 1468, 1484, 1491, 1518, 1627, 1768, 3025, 3046, 3050, 3067, 3070, 3091, 3114, 3123, 3135, 3608, 3749
Zero-point energy: 104.4 kcal/mol
Entropy at 298.15 K (vibrations below 60 cm^-1 counted as 60): 383.3 J/(mol K)
Rotational constants (GHz): 4.944, 1.096, 1.038

19
NC(=O)CC1CCC1 C6H11NO
H -1.831 -0.871 -1.116
H 0.666 0.661 -1.841
C 0.716 0.122 -0.891
H -2.689 0.581 1.443
C -0.729 -0.368 1.248
C -0.479 0.460 -0.032
C 2.020 0.514 -0.223
C -2.242 -0.279 0.949
H 4.001 0.049 -0.236
N 3.098 -0.247 -0.558
H 0.723 -0.945 -1.128
O 2.106 1.444 0.555
H -0.460 1.520 0.217
H -0.364 -1.390 1.124
H 3.041 -0.945 -1.274
H -2.482 0.779 -1.050
C -1.883 0.041 -0.519
H -0.359 0.032 2.188
H -2.853 -1.158 1.143

CS(=O)(=O)[C@]1(C(F)F)CC[C@H]2NCNC[C@H]2C1, C10H18F2N2O2S

Vibrational wavenumbers, cm⁻¹: 42, 63, 82, 95, 128, 167, 183, 199, 223, 248, 264, 294, 295, 315, 325, 334, 368, 390, 412, 427, 486, 502, 528, 546, 570, 582, 635, 689, 734, 743, 776, 796, 836, 841, 903, 909, 938, 963, 972, 976, 987, 1025, 1035, 1074, 1085, 1094, 1108, 1122, 1141, 1156, 1161, 1170, 1183, 1214, 1230, 1247, 1286, 1300, 1314, 1326, 1352, 1354, 1360, 1368, 1370, 1379, 1382, 1392, 1401, 1407, 1423, 1427, 1459, 1468, 1479, 1483, 1493, 1499, 1502, 1505, 1513, 3016, 3027, 3038, 3041, 3048, 3066, 3068, 3072, 3083, 3085, 3102, 3114, 3114, 3130, 3171, 3204, 3500, 3509
Zero-point energy: 185.0 kcal/mol
Entropy at 298.15 K (vibrations below 60 cm^-1 counted as 60): 523.8 J/(mol K)
Rotational constants (GHz): 0.738, 0.321, 0.275

35
CS(=O)(=O)[C@]1(C(F)F)CC[C@H]2NCNC[C@H]2C1 C10H18F2N2O2S
H -2.652 -1.232 -0.208
C 0.754 0.567 0.295
C -0.535 -1.597 -0.146
C 1.056 -1.373 1.839
H -2.449 3.628 1.014
C -1.758 -0.739 0.173
H -0.441 -1.700 -1.229
C -1.658 0.686 -0.395
C 2.074 -3.263 -0.787
H -0.133 3.368 0.798
H -1.880 -0.679 1.253
C -2.047 3.005 0.218
H 2.890 -3.510 -1.463
C -0.091 2.540 -1.071
C -0.211 1.040 -0.785
H -0.663 -2.598 0.265
C 0.764 -0.979 0.396
H 0.955 2.812 -1.215
H 0.044 0.515 -1.708
F 0.047 -0.954 2.650
H -2.265 0.765 -1.302
H 0.454 0.966 1.267
O 3.368 -1.205 0.137
O 2.004 -0.941 -1.919
H -0.609 2.754 -2.009
F 1.113 -2.726 1.976
H 1.763 0.937 0.104
H 1.123 -3.529 -1.238
H -1.853 1.434 1.493
H 1.992 -0.954 2.203
N -0.677 3.405 -0.055
N -2.247 1.609 0.575
S 2.182 -1.508 -0.613
H -2.626 3.197 -0.689
H 2.211 -3.738 0.176

CS(=O)(=O)[C@]1(C(F)F)CC[C@H]2NCNC[C@@H]2C1, C10H18F2N2O2S

Vibrational wavenumbers, cm⁻¹: 53, 61, 72, 94, 158, 168, 185, 206, 218, 246, 259, 271, 289, 305, 328, 345, 360, 373, 411, 428, 486, 499, 509, 523, 551, 560, 630, 651, 751, 767, 779, 796, 826, 884, 887, 905, 953, 969, 974, 986, 1007, 1029, 1056, 1075, 1088, 1101, 1117, 1135, 1136, 1148, 1165, 1171, 1196, 1202, 1227, 1246, 1279, 1302, 1323, 1336, 1351, 1355, 1362, 1370, 1377, 1382, 1392, 1398, 1400, 1407, 1415, 1429, 1460, 1468, 1481, 1483, 1491, 1498, 1501, 1504, 1509, 2978, 3015, 3036, 3042, 3044, 3045, 3050, 3072, 3080, 3088, 3097, 3105, 3118, 3131, 3170, 3205, 3485, 3510
Zero-point energy: 184.9 kcal/mol
Entropy at 298.15 K (vibrations below 60 cm^-1 counted as 60): 525.6 J/(mol K)
Rotational constants (GHz): 0.798, 0.281, 0.260

35
CS(=O)(=O)[C@]1(C(F)F)CC[C@H]2NCNC[C@@H]2C1 C10H18F2N2O2S
H 0.419 3.117 -1.132
C 0.075 0.579 -1.693
S -0.509 -2.879 0.495
H -0.866 1.126 -1.784
H 1.873 0.667 -0.543
H -0.718 1.664 0.672
H 0.632 3.764 1.475
H -2.680 -1.143 1.084
C 1.093 1.809 1.801
O 0.909 -3.086 0.561
C 2.033 3.228 0.104
H 2.204 4.269 -0.162
C -2.272 -0.868 0.114
H -0.578 -0.408 2.055
N 1.272 2.592 -0.965
C -1.108 -3.887 -0.826
C -0.028 -0.337 1.113
O -1.324 -3.124 1.652
F -2.946 -1.566 -0.843
H -0.854 -1.322 -2.129
H 2.020 1.240 1.928
C -0.773 -1.132 0.022
C -0.190 -0.893 -1.379
H -2.179 -3.763 -0.934
H 0.588 1.820 2.768
N 1.455 3.174 1.438
H -0.577 -3.644 -1.740
H 0.759 -1.432 -1.429
C 0.229 1.120 0.744
F -2.548 0.442 -0.116
H -0.864 -4.899 -0.511
C 0.925 1.219 -0.614
H 3.001 2.726 0.150
H 0.936 -0.824 1.275
H 0.590 0.652 -2.651

CS(=O)(=O)[C@]1(C(F)F)CC[C@@H]2NCNC[C@H]2C1, C10H18F2N2O2S

Vibrational wavenumbers, cm⁻¹: 47, 64, 88, 98, 162, 171, 186, 213, 230, 251, 266, 280, 288, 309, 330, 354, 365, 378, 427, 428, 480, 504, 516, 520, 524, 579, 600, 622, 750, 771, 782, 816, 849, 869, 899, 938, 941, 973, 976, 982, 993, 1030, 1060, 1090, 1098, 1113, 1123, 1136, 1148, 1163, 1170, 1183, 1199, 1206, 1225, 1238, 1278, 1281, 1309, 1328, 1337, 1350, 1352, 1365, 1365, 1381, 1390, 1399, 1407, 1414, 1416, 1428, 1460, 1468, 1471, 1492, 1497, 1503, 1504, 1510, 1514, 2922, 2957, 2975, 3035, 3047, 3052, 3064, 3066, 3068, 3089, 3092, 3102, 3120, 3144, 3166, 3198, 3493, 3526
Zero-point energy: 184.9 kcal/mol
Entropy at 298.15 K (vibrations below 60 cm^-1 counted as 60): 521.0 J/(mol K)
Rotational constants (GHz): 0.709, 0.305, 0.283

35
CS(=O)(=O)[C@]1(C(F)F)CC[C@@H]2NCNC[C@H]2C1 C10H18F2N2O2S
H 0.025 2.457 -1.540
F 2.963 0.086 2.112
C -0.164 0.427 -0.870
C -2.369 1.514 -2.292
H 3.458 -1.535 0.528
H 2.468 -1.566 -0.977
H -3.153 1.435 -3.043
H -0.965 1.918 -3.719
N -1.079 1.283 -2.940
C 0.009 1.448 -1.985
H -0.818 0.498 2.482
H -1.818 -1.441 0.361
H -1.585 1.588 0.220
H 0.833 1.591 0.621
C -1.784 -0.458 0.827
C -0.698 -0.418 1.901
H -2.423 2.514 -1.837
O 0.170 -2.643 0.088
C 1.666 0.017 2.526
H -2.658 -0.369 -1.641
H 1.910 0.513 -0.231
H -0.813 -1.252 2.596
O 1.496 -2.766 2.178
F 1.339 1.264 2.951
H -2.750 -0.278 1.299
C -1.550 0.591 -0.243
C 0.909 0.586 0.198
H 2.925 -3.090 -0.176
N -2.620 0.560 -1.235
S 1.193 -2.106 0.938
H 0.961 1.297 -2.497
H -0.114 -0.571 -1.315
C 0.752 -0.390 1.368
C 2.674 -2.042 -0.023
H 1.612 -0.667 3.368

NCC(=O)SCCF, C4H8FNOS

Vibrational wavenumbers, cm⁻¹: 10, 60, 75, 109, 195, 215, 240, 287, 332, 419, 496, 510, 757, 774, 785, 892, 914, 986, 1052, 1056, 1089, 1161, 1179, 1237, 1265, 1319, 1371, 1396, 1419, 1466, 1467, 1520, 1680, 1754, 3050, 3071, 3084, 3095, 3129, 3154, 3513, 3591
Zero-point energy: 78.9 kcal/mol
Entropy at 298.15 K (vibrations below 60 cm^-1 counted as 60): 413.6 J/(mol K)
Rotational constants (GHz): 3.770, 0.786, 0.689

16
NCC(=O)SCCF C4H8FNOS
H -2.747 1.692 0.602
H 1.017 -1.889 0.348
H -2.085 0.319 -1.897
H 1.613 0.164 1.593
H -1.358 1.804 -1.334
C -0.740 0.058 -0.279
N -2.993 1.152 -0.216
F 3.123 -1.152 1.772
C 2.357 -0.324 0.966
S 0.750 -0.132 -1.236
C 1.693 -1.165 -0.100
H 2.438 -1.682 -0.699
H -3.385 0.287 0.133
C -1.812 0.871 -0.995
O -0.886 -0.424 0.816
H 3.018 0.420 0.524

COC(=O)c1cccc2cncnc12, C10H8N2O2

Vibrational wavenumbers, cm⁻¹: 36, 81, 93, 153, 170, 176, 220, 292, 329, 364, 409, 440, 479, 521, 563, 583, 659, 676, 761, 790, 803, 834, 847, 881, 938, 957, 994, 1001, 1009, 1061, 1075, 1115, 1168, 1184, 1215, 1227, 1243, 1279, 1316, 1353, 1408, 1418, 1431, 1477, 1496, 1500, 1506, 1513, 1621, 1628, 1660, 1775, 3066, 3148, 3149, 3182, 3184, 3192, 3197, 3211
Zero-point energy: 104.4 kcal/mol
Entropy at 298.15 K (vibrations below 60 cm^-1 counted as 60): 440.4 J/(mol K)
Rotational constants (GHz): 1.167, 0.589, 0.410

22
COC(=O)c1cccc2cncnc12 C10H8N2O2
C -2.149 1.181 -1.343
H -2.037 -1.541 3.186
C -1.342 -0.743 3.430
O 0.130 -2.263 1.886
C -0.207 0.243 -0.627
O -0.747 -0.227 2.233
C 0.453 0.757 -1.765
H 0.118 1.963 -3.534
C 1.856 -0.829 0.025
H 2.301 0.893 -2.872
H -0.576 -1.127 4.098
C 0.536 -0.548 0.290
C -0.055 -1.124 1.533
H 2.396 -1.462 0.714
N -1.613 1.755 -2.456
H -3.208 1.349 -1.201
N -1.539 0.457 -0.439
C 2.508 -0.307 -1.112
H -1.861 0.096 3.878
H 3.550 -0.537 -1.280
C -0.336 1.530 -2.648
C 1.820 0.484 -1.994